Calculated conformers (gas phase, atoms numbered as in the SMILES, hydrogens last, ±0.1 kcal/mol)

CC(=O)Nc1ccc2c(c1)[C@H](N)N[C@@H]([C@@H](O)c1ncon1)C2:

{"conformer": "1", "shape": "C1-C2-N4-C5 178°; C2-N4-C5-C6 -173°; C9-C11-N12-H31 167°; N13-C14-C15-O16 -49°; C14-C15-O16-H36 32°; hydrogen bond O16-H···N13 2.10 Å", "delta_e_kcal_per_mol": 0.00}
{"conformer": "2", "shape": "C1-C2-N4-C5 -178°; C2-N4-C5-C6 -178°; C9-C11-N12-H31 48°; N13-C14-C15-O16 -52°; C14-C15-O16-H36 35°; hydrogen bond N13-H···N21 2.30 Å; hydrogen bond O16-H···N13 2.16 Å", "delta_e_kcal_per_mol": 1.66}
{"conformer": "3", "shape": "C1-C2-N4-C5 178°; C2-N4-C5-C6 2°; C9-C11-N12-H31 170°; N13-C14-C15-O16 -178°; C14-C15-O16-H36 77°", "delta_e_kcal_per_mol": 2.39}
{"conformer": "4", "shape": "C1-C2-N4-C5 -178°; C2-N4-C5-C6 -178°; C9-C11-N12-H31 51°; N13-C14-C15-O16 59°; C14-C15-O16-H36 97°; hydrogen bond O16-H···N18 2.18 Å", "delta_e_kcal_per_mol": 2.45}
{"conformer": "5", "shape": "C1-C2-N4-C5 176°; C2-N4-C5-C6 -171°; C9-C11-N12-H31 -40°; N13-C14-C15-O16 56°; C14-C15-O16-H36 -33°; hydrogen bond O16-H···N13 2.17 Å", "delta_e_kcal_per_mol": 3.29}

N=C(CBr)c1ccc(C(F)(F)F)cc1:

{"conformer": "1", "shape": "N1-C2-C3-Br4 1°; N1-C2-C5-C6 179°; C7-C8-C9-F10 -23°", "delta_e_kcal_per_mol": 0.00}
{"conformer": "2", "shape": "N1-C2-C3-Br4 -105°; N1-C2-C5-C6 0°; C7-C8-C9-F10 -37°", "delta_e_kcal_per_mol": 0.75}
{"conformer": "3", "shape": "N1-C2-C3-Br4 120°; N1-C2-C5-C6 -32°; C7-C8-C9-F10 -41°", "delta_e_kcal_per_mol": 1.14}
{"conformer": "4", "shape": "N1-C2-C3-Br4 -95°; N1-C2-C5-C6 155°; C7-C8-C9-F10 -35°", "delta_e_kcal_per_mol": 1.63}

CC(C)CC(=O)NCCO:

{"conformer": "1", "shape": "C1-C2-C4-C5 -174°; C2-C4-C5-O6 54°; C4-C5-N7-C8 175°; C5-N7-C8-C9 66°; N7-C8-C9-O10 -86°; hydrogen bond O10-H···O6 1.85 Å", "delta_e_kcal_per_mol": 0.00}
{"conformer": "2", "shape": "C1-C2-C4-C5 70°; C2-C4-C5-O6 -70°; C4-C5-N7-C8 177°; C5-N7-C8-C9 71°; N7-C8-C9-O10 -82°; hydrogen bond O10-H···O6 1.85 Å", "delta_e_kcal_per_mol": 1.11}
{"conformer": "3", "shape": "C1-C2-C4-C5 69°; C2-C4-C5-O6 -73°; C4-C5-N7-C8 -172°; C5-N7-C8-C9 -71°; N7-C8-C9-O10 83°; hydrogen bond O10-H···O6 1.85 Å", "delta_e_kcal_per_mol": 1.22}
{"conformer": "4", "shape": "C1-C2-C4-C5 -64°; C2-C4-C5-O6 -51°; C4-C5-N7-C8 175°; C5-N7-C8-C9 -116°; N7-C8-C9-O10 -60°", "delta_e_kcal_per_mol": 1.27}
{"conformer": "5", "shape": "C1-C2-C4-C5 -58°; C2-C4-C5-O6 102°; C4-C5-N7-C8 -175°; C5-N7-C8-C9 89°; N7-C8-C9-O10 63°", "delta_e_kcal_per_mol": 2.13}

CCN1CC[C@H](C=O)C[C@]2(C#N)CC[C@H]12:

{"conformer": "1", "shape": "C1-C2-N3-C4 74°; C5-C6-C7-O8 -126°", "delta_e_kcal_per_mol": 0.00}
{"conformer": "2", "shape": "C1-C2-N3-C4 74°; C5-C6-C7-O8 -1°", "delta_e_kcal_per_mol": 0.32}
{"conformer": "3", "shape": "C1-C2-N3-C4 -65°; C5-C6-C7-O8 -126°", "delta_e_kcal_per_mol": 0.73}
{"conformer": "4", "shape": "C1-C2-N3-C4 74°; C5-C6-C7-O8 111°", "delta_e_kcal_per_mol": 1.65}

CCN1CC[C@H](C=O)C[C@]2(C#N)CC[C@@H]12:

{"conformer": "1", "shape": "C1-C2-N3-C4 -70°; C5-C6-C7-O8 -129°", "delta_e_kcal_per_mol": 0.00}
{"conformer": "2", "shape": "C1-C2-N3-C4 -74°; C5-C6-C7-O8 -123°", "delta_e_kcal_per_mol": 0.23}
{"conformer": "3", "shape": "C1-C2-N3-C4 64°; C5-C6-C7-O8 -129°", "delta_e_kcal_per_mol": 0.58}
{"conformer": "4", "shape": "C1-C2-N3-C4 -172°; C5-C6-C7-O8 -3°", "delta_e_kcal_per_mol": 1.15}

CCN1CC[C@H](C=O)C[C@@]2(C#N)CC[C@H]12:

{"conformer": "1", "shape": "C1-C2-N3-C4 69°; C5-C6-C7-O8 -131°", "delta_e_kcal_per_mol": 0.00}
{"conformer": "2", "shape": "C1-C2-N3-C4 -66°; C5-C6-C7-O8 -132°", "delta_e_kcal_per_mol": 0.63}
{"conformer": "3", "shape": "C1-C2-N3-C4 69°; C5-C6-C7-O8 127°", "delta_e_kcal_per_mol": 0.83}
{"conformer": "4", "shape": "C1-C2-N3-C4 -66°; C5-C6-C7-O8 125°", "delta_e_kcal_per_mol": 1.45}